**Computed bond strengths (gas phase, 298.15 K, from a machine-learned potential, ±2 kJ/mol)**

CN(C)CC(=O)C=CCCN:

bond: radicals formed, bond dissociation enthalpy (kJ/mol)
- C-C: [CH2]C=CC(=O)CN(C)C + [CH2]N, 272
- C-N: C[N]C + [CH2]C(=O)C=CCCN, 308
- C-C: [CH2]N(C)C + NCCC=C[C]=O, 311
- C-H: CN(C)[CH]C(=O)C=CCCN + [H] (hydrogen atom), 323
- C-N: [CH3] (methyl radical) + C[N]CC(=O)C=CCCN, 331
- C-H: CN(C)CC(=O)C=C[CH]CN + [H] (hydrogen atom), 347
- C-N: [CH2]CC=CC(=O)CN(C)C + [NH2] (amino radical), 362
- C-H: CN(C)CC(=O)C=CC[CH]N + [H] (hydrogen atom), 384
- C-H: [CH2]N(C)CC(=O)C=CCCN + [H] (hydrogen atom), 390
- C-C: CN(C)C[C]=O + [CH]=CCCN, 399
- N-H: CN(C)CC(=O)C=CCC[NH] + [H] (hydrogen atom), 420
- C-C: [CH]=CC(=O)CN(C)C + [CH2]CN, 428
- C-H: CN(C)CC(=O)[C]=CCCN + [H] (hydrogen atom), 447
- C-H: CN(C)CC(=O)C=[C]CCN + [H] (hydrogen atom), 451

CN(C)CC(=O)C=CCCO:

- C-C: [CH2]C=CC(=O)CN(C)C + [CH2]O, 290
- C-N: C[N]C + [CH2]C(=O)C=CCCO, 304
- C-C: [CH2]N(C)C + O=[C]C=CCCO, 312
- C-H: CN(C)[CH]C(=O)C=CCCO + [H] (hydrogen atom), 316
- C-N: [CH3] (methyl radical) + C[N]CC(=O)C=CCCO, 331
- C-H: CN(C)CC(=O)C=C[CH]CO + [H] (hydrogen atom), 350
- C-H: CN(C)CC(=O)C=CC[CH]O + [H] (hydrogen atom), 387
- C-H: [CH2]N(C)CC(=O)C=CCCO + [H] (hydrogen atom), 391
- C-C: CN(C)C[C]=O + [CH]=CCCO, 397
- C-O: [CH2]CC=CC(=O)CN(C)C + [OH] (hydroxyl radical), 398
- C-C: [CH]=CC(=O)CN(C)C + [CH2]CO, 428
- C-H: CN(C)CC(=O)[C]=CCCO + [H] (hydrogen atom), 436
- C-H: CN(C)CC(=O)C=[C]CCO + [H] (hydrogen atom), 440
- O-H: CN(C)CC(=O)C=CCC[O] + [H] (hydrogen atom), 443

CN(C)CC(=O)C=CCF:

- C-N: C[N]C + [CH2]C(=O)C=CCF, 303
- C-C: [CH2]N(C)C + O=[C]C=CCF, 314
- C-H: CN(C)[CH]C(=O)C=CCF + [H] (hydrogen atom), 329
- C-N: [CH3] (methyl radical) + C[N]CC(=O)C=CCF, 331
- C-H: CN(C)CC(=O)C=C[CH]F + [H] (hydrogen atom), 337
- C-H: [CH2]N(C)CC(=O)C=CCF + [H] (hydrogen atom), 391
- C-F: [CH2]C=CC(=O)CN(C)C + [F] (fluorine atom), 392
- C-C: CN(C)C[C]=O + [CH]=CCF, 400
- C-C: [CH]=CC(=O)CN(C)C + [CH2]F, 429
- C-H: CN(C)CC(=O)C=[C]CF + [H] (hydrogen atom), 458
- C-H: CN(C)CC(=O)[C]=CCF + [H] (hydrogen atom), 461

CN(C)CC(=O)C=CCO:

- C-H: CN(C)CC(=O)C=C[CH]O + [H] (hydrogen atom), 279
- C-N: C[N]C + [CH2]C(=O)C=CCO, 306
- C-C: [CH2]N(C)C + O=[C]C=CCO, 312
- C-O: [CH2]C=CC(=O)CN(C)C + [OH] (hydroxyl radical), 317
- C-N: [CH3] (methyl radical) + C[N]CC(=O)C=CCO, 330
- C-H: CN(C)[CH]C(=O)C=CCO + [H] (hydrogen atom), 340
- C-H: [CH2]N(C)CC(=O)C=CCO + [H] (hydrogen atom), 391
- C-C: CN(C)C[C]=O + [CH]=CCO, 398
- C-C: [CH]=CC(=O)CN(C)C + [CH2]O, 410
- O-H: CN(C)CC(=O)C=CC[O] + [H] (hydrogen atom), 442
- C-H: CN(C)CC(=O)C=[C]CO + [H] (hydrogen atom), 443
- C-H: CN(C)CC(=O)[C]=CCO + [H] (hydrogen atom), 448

CN(C)CC(=O)C=CCS:

- C-S: [CH2]C=CC(=O)CN(C)C + [SH] (sulfanyl radical), 238
- C-N: C[N]C + [CH2]C(=O)C=CCS, 307
- C-C: [CH2]N(C)C + O=[C]C=CCS, 312
- C-H: CN(C)[CH]C(=O)C=CCS + [H] (hydrogen atom), 318
- C-H: CN(C)CC(=O)C=C[CH]S + [H] (hydrogen atom), 328
- C-N: [CH3] (methyl radical) + C[N]CC(=O)C=CCS, 331
- S-H: CN(C)CC(=O)C=CC[S] + [H] (hydrogen atom), 367
- C-H: [CH2]N(C)CC(=O)C=CCS + [H] (hydrogen atom), 392
- C-C: CN(C)C[C]=O + [CH]=CCS, 398
- C-C: [CH]=CC(=O)CN(C)C + [CH2]S, 399
- C-H: CN(C)CC(=O)C=[C]CS + [H] (hydrogen atom), 450
- C-H: CN(C)CC(=O)[C]=CCS + [H] (hydrogen atom), 459

CN(C)CC(=O)C=CCS(C)(=O)=O:

- C-S: [CH2]C=CC(=O)CN(C)C + C[S](=O)=O, 228
- C-N: C[N]C + [CH2]C(=O)C=CCS(C)(=O)=O, 305
- C-S: CN(C)CC(=O)C=CC[S](=O)=O + [CH3] (methyl radical), 306
- C-H: CN(C)[CH]C(=O)C=CCS(C)(=O)=O + [H] (hydrogen atom), 311
- C-C: [CH2]N(C)C + CS(=O)(=O)CC=C[C]=O, 318
- C-N: [CH3] (methyl radical) + C[N]CC(=O)C=CCS(C)(=O)=O, 332
- C-H: CN(C)CC(=O)C=C[CH]S(C)(=O)=O + [H] (hydrogen atom), 361
- C-H: [CH2]N(C)CC(=O)C=CCS(C)(=O)=O + [H] (hydrogen atom), 392
- C-C: CN(C)C[C]=O + [CH]=CCS(C)(=O)=O, 399
- C-H: [CH2]S(=O)(=O)CC=CC(=O)CN(C)C + [H] (hydrogen atom), 436
- C-C: [CH]=CC(=O)CN(C)C + [CH2]S(C)(=O)=O, 439
- C-H: CN(C)CC(=O)C=[C]CS(C)(=O)=O + [H] (hydrogen atom), 455
- C-H: CN(C)CC(=O)[C]=CCS(C)(=O)=O + [H] (hydrogen atom), 457

CN(C)CC(=O)C=CC[N+](=O)[O-]:

- C-N: [CH2]C=CC(=O)CN(C)C + O=[N+][O-], 174
- C-N: C[N]C + [CH2]C(=O)C=CC[N+](=O)[O-], 305
- C-H: CN(C)[CH]C(=O)C=CC[N+](=O)[O-] + [H] (hydrogen atom), 313
- C-C: [CH2]N(C)C + O=[C]C=CC[N+](=O)[O-], 319
- C-N: [CH3] (methyl radical) + C[N]CC(=O)C=CC[N+](=O)[O-], 331
- C-H: CN(C)CC(=O)C=C[CH][N+](=O)[O-] + [H] (hydrogen atom), 345
- C-H: [CH2]N(C)CC(=O)C=CC[N+](=O)[O-] + [H] (hydrogen atom), 392
- C-C: CN(C)C[C]=O + [CH]=CC[N+](=O)[O-], 397
- C-C: [CH]=CC(=O)CN(C)C + [CH2][N+](=O)[O-], 420
- C-H: CN(C)CC(=O)[C]=CC[N+](=O)[O-] + [H] (hydrogen atom), 458
- C-H: CN(C)CC(=O)C=[C]C[N+](=O)[O-] + [H] (hydrogen atom), 458

CN(C)CC=CC(=O)CC#N:

- C-N: C[N]C + [CH2]C=CC(=O)CC#N, 259
- C-H: CN(C)[CH]C=CC(=O)CC#N + [H] (hydrogen atom), 291
- C-C: CN(C)CC=C[C]=O + [CH2]C#N, 313
- C-N: [CH3] (methyl radical) + C[N]CC=CC(=O)CC#N, 332
- C-H: CN(C)CC=CC(=O)[CH]C#N + [H] (hydrogen atom), 374
- C-H: [CH2]N(C)CC=CC(=O)CC#N + [H] (hydrogen atom), 392
- C-C: [CH2]N(C)C + [CH]=CC(=O)CC#N, 395
- C-C: [CH]=CCN(C)C + N#CC[C]=O, 417
- C-H: CN(C)CC=[C]C(=O)CC#N + [H] (hydrogen atom), 447
- C-H: CN(C)C[C]=CC(=O)CC#N + [H] (hydrogen atom), 453
- C-C: [CH2]C(=O)C=CCN(C)C + [C]#N, 472